Calculated bond lengths and angles (gas phase, atoms numbered as in the SMILES, hydrogens last)

C[Si](C)(C)O[C@H]1CNC[C@H](/C=C/[C@H]2CCC[C@@H]2OC(F)(F)F)[C@@H]1F:

bond: length (Å)
C1-Si2: 1.864
Si2-C3: 1.854
Si2-C4: 1.863
Si2-O5: 1.654
O5-C6: 1.419
C6-C7: 1.522
C7-N8: 1.454
N8-C9: 1.458
C9-C10: 1.537
C10-C11: 1.496
C11=C12: 1.334
C12-C13: 1.496
C13-C14: 1.531
C14-C15: 1.530
C15-C16: 1.543
C16-C17: 1.539
C17-O18: 1.444
O18-C19: 1.333
C19-F20: 1.341
C19-F21: 1.341
C19-F22: 1.322
C10-C23: 1.523
C23-F24: 1.398
C23-C6: 1.523
C17-C13: 1.520

angle: value (degrees)
C1-Si2-C3: 111.2
C1-Si2-C4: 109.6
C1-Si2-O5: 109.7
C3-Si2-C4: 111.3
C3-Si2-O5: 105.1
C4-Si2-O5: 109.8
Si2-O5-C6: 122.2
O5-C6-C7: 109.4
O5-C6-C23: 107.5
C7-C6-C23: 110.6
C6-C7-N8: 113.0
C7-N8-C9: 111.2
N8-C9-C10: 113.8
C9-C10-C11: 111.4

CC(=O)CCN(C)C(=O)CC(N)=O:

bond: length (Å)
C1-C2: 1.503
C2=O3: 1.213
C2-C4: 1.514
C4-C5: 1.521
C5-N6: 1.461
N6-C7: 1.460
N6-C8: 1.349
C8=O9: 1.230
C8-C10: 1.518
C10-C11: 1.525
C11-N12: 1.352
C11=O13: 1.219

angle: value (degrees)
C1-C2-O3: 122.5
C1-C2-C4: 116.0
O3-C2-C4: 121.5
C2-C4-C5: 113.1
C4-C5-N6: 114.3
C5-N6-C7: 119.7
C5-N6-C8: 124.2
C7-N6-C8: 116.1
N6-C8-O9: 121.9
N6-C8-C10: 119.3
O9-C8-C10: 118.8
C8-C10-C11: 109.9
C10-C11-N12: 114.1
C10-C11-O13: 121.8

CN[C@H]1CCC[C@H](C)[C@@H]2CCC[C@@](O)(C#N)O[C@@H]21:

bond: length (Å)
C1-N2: 1.455
N2-C3: 1.461
C3-C4: 1.530
C4-C5: 1.525
C5-C6: 1.530
C6-C7: 1.532
C7-C8: 1.528
C7-C9: 1.543
C9-C10: 1.537
C10-C11: 1.529
C11-C12: 1.523
C12-C13: 1.521
C13-O14: 1.396
C13-C15: 1.495
C15#N16: 1.156
C13-O17: 1.403
O17-C18: 1.443
C18-C3: 1.532
C18-C9: 1.538

angle: value (degrees)
C1-N2-C3: 112.7
N2-C3-C4: 109.1
N2-C3-C18: 108.5
C4-C3-C18: 111.0
C3-C4-C5: 115.0
C4-C5-C6: 114.4
C5-C6-C7: 113.8
C6-C7-C8: 110.8
C6-C7-C9: 113.3
C8-C7-C9: 110.1
C7-C9-C10: 113.7
C7-C9-C18: 114.7
C10-C9-C18: 111.6
C9-C10-C11: 111.9